## Computed conformers of COC(=O)CNC(=O)COO (gas phase, atoms numbered as in the SMILES, hydrogens last, ±0.1 kcal/mol)

| conformer | shape | energy above the lowest (kcal/mol) |
| --- | --- | --- |
| 1 | C1-O2-C3-O4 0°; O2-C3-C5-N6 -180°; C3-C5-N6-C7 -177°; C5-N6-C7-O8 -2°; N6-C7-C9-O10 169°; hydrogen bond O11-H···O8 1.98 Å | 0.00 |
| 2 | C1-O2-C3-O4 1°; O2-C3-C5-N6 174°; C3-C5-N6-C7 -75°; C5-N6-C7-O8 -20°; N6-C7-C9-O10 -87°; hydrogen bond O11-H···O4 1.96 Å | 0.50 |
| 3 | C1-O2-C3-O4 1°; O2-C3-C5-N6 170°; C3-C5-N6-C7 -74°; C5-N6-C7-O8 -10°; N6-C7-C9-O10 -5°; hydrogen bond N6-H···O11 2.30 Å | 1.55 |
| 4 | C1-O2-C3-O4 0°; O2-C3-C5-N6 -180°; C3-C5-N6-C7 180°; C5-N6-C7-O8 -1°; N6-C7-C9-O10 -16° | 2.17 |
| 5 | C1-O2-C3-O4 0°; O2-C3-C5-N6 -3°; C3-C5-N6-C7 168°; C5-N6-C7-O8 4°; N6-C7-C9-O10 10° | 2.61 |